Computed vibrations (isolated molecules, harmonic)

C=CC/C=C/C(=O)OCC(C)(C)C, C11H18O2:

Frequencies (harmonic, cm-1): 26, 37, 49, 62, 84, 120, 162, 199, 210, 228, 245, 262, 268, 278, 296, 336, 376, 406, 411, 455, 484, 540, 663, 698, 748, 805, 847, 896, 933, 940, 943, 950, 958, 958, 965, 989, 1011, 1023, 1038, 1058, 1071, 1084, 1140, 1206, 1242, 1256, 1261, 1306, 1316, 1321, 1326, 1335, 1369, 1401, 1403, 1410, 1437, 1455, 1477, 1486, 1493, 1495, 1502, 1513, 1517, 1529, 1697, 1709, 1776, 3020, 3026, 3029, 3033, 3047, 3056, 3096, 3100, 3104, 3106, 3109, 3120, 3123, 3142, 3153, 3164, 3203, 3237
Zero-point energy: 169.2 kcal/mol
Entropy at 298.15 K (vibrations below 60 cm^-1 counted as 60): 521.1 J/(mol K)
Rotational constants (GHz): 1.586, 0.295, 0.266

C=CC/C=C/C(=O)OCCC(C)=O, C10H14O3:

Frequencies (harmonic, cm-1): 23, 34, 40, 56, 68, 103, 108, 126, 144, 168, 193, 283, 314, 346, 372, 420, 447, 476, 500, 602, 656, 718, 734, 768, 856, 864, 897, 928, 942, 951, 957, 979, 1010, 1020, 1051, 1081, 1104, 1130, 1144, 1192, 1208, 1250, 1261, 1296, 1321, 1329, 1335, 1345, 1367, 1399, 1434, 1457, 1468, 1476, 1481, 1486, 1500, 1690, 1711, 1772, 1776, 3034, 3041, 3046, 3082, 3094, 3101, 3116, 3144, 3157, 3164, 3165, 3168, 3194, 3239
Zero-point energy: 140.0 kcal/mol
Entropy at 298.15 K (vibrations below 60 cm^-1 counted as 60): 520.9 J/(mol K)
Rotational constants (GHz): 3.124, 0.216, 0.212

C=CC/C=C\C(=O)OCCC(C)=O, C10H14O3:

Frequencies (harmonic, cm-1): 17, 23, 38, 49, 60, 101, 112, 129, 176, 195, 211, 283, 318, 371, 396, 434, 475, 504, 565, 577, 618, 717, 730, 768, 838, 860, 890, 915, 934, 950, 956, 959, 1020, 1024, 1044, 1058, 1104, 1110, 1130, 1191, 1208, 1239, 1260, 1287, 1327, 1336, 1346, 1351, 1399, 1427, 1449, 1461, 1467, 1476, 1483, 1487, 1500, 1690, 1702, 1770, 1772, 3026, 3042, 3047, 3093, 3103, 3116, 3119, 3147, 3148, 3160, 3165, 3166, 3201, 3239
Zero-point energy: 140.2 kcal/mol
Entropy at 298.15 K (vibrations below 60 cm^-1 counted as 60): 516.7 J/(mol K)
Rotational constants (GHz): 1.600, 0.301, 0.273

C=CC/C=C/C(=O)OCOC(C)=O, C9H12O4:

Frequencies (harmonic, cm-1): 21, 44, 46, 54, 65, 82, 115, 119, 150, 191, 242, 293, 348, 362, 407, 449, 477, 555, 613, 654, 669, 726, 739, 850, 861, 898, 930, 942, 972, 1008, 1010, 1020, 1053, 1073, 1076, 1093, 1143, 1187, 1194, 1244, 1269, 1295, 1322, 1329, 1351, 1363, 1409, 1457, 1459, 1480, 1481, 1487, 1494, 1689, 1710, 1797, 1821, 3033, 3067, 3082, 3127, 3143, 3144, 3157, 3164, 3184, 3197, 3202, 3240
Zero-point energy: 125.7 kcal/mol
Entropy at 298.15 K (vibrations below 60 cm^-1 counted as 60): 514.7 J/(mol K)
Rotational constants (GHz): 1.776, 0.263, 0.252

C=CC/C=C\C(=O)OCOC(C)=O, C9H12O4:

Frequencies (harmonic, cm-1): 19, 28, 45, 50, 68, 84, 91, 141, 171, 223, 262, 302, 357, 409, 430, 450, 499, 574, 619, 632, 680, 724, 742, 833, 852, 898, 913, 935, 965, 1008, 1010, 1020, 1034, 1056, 1074, 1088, 1142, 1186, 1193, 1244, 1270, 1283, 1312, 1323, 1350, 1409, 1438, 1455, 1461, 1480, 1484, 1487, 1494, 1683, 1696, 1786, 1822, 3058, 3068, 3121, 3128, 3143, 3143, 3160, 3166, 3185, 3202, 3208, 3236
Zero-point energy: 126.0 kcal/mol
Entropy at 298.15 K (vibrations below 60 cm^-1 counted as 60): 508.3 J/(mol K)
Rotational constants (GHz): 2.152, 0.293, 0.289

C=CC/C=C/C(=O)OC[S@@](C)=O, C8H12O3S:

Frequencies (harmonic, cm-1): 33, 37, 54, 69, 91, 124, 156, 208, 225, 244, 254, 268, 333, 356, 381, 420, 486, 546, 657, 664, 691, 711, 750, 842, 889, 903, 934, 947, 956, 971, 1000, 1012, 1023, 1041, 1074, 1129, 1140, 1187, 1255, 1292, 1303, 1322, 1327, 1333, 1353, 1374, 1446, 1450, 1455, 1476, 1480, 1698, 1704, 1782, 3021, 3048, 3058, 3077, 3144, 3154, 3154, 3156, 3164, 3165, 3210, 3239
Zero-point energy: 119.3 kcal/mol
Entropy at 298.15 K (vibrations below 60 cm^-1 counted as 60): 495.3 J/(mol K)
Rotational constants (GHz): 1.636, 0.322, 0.298